## Calculated conformers (gas phase, atoms numbered as in the SMILES, hydrogens last, from a machine-learned potential, ±0.004 eV)

### CN[C@H]1C[C@H](C(=O)[C@H]2CC[C@H]3OCS[C@H]3C2)CCCC[C@H]1[N+](=O)[O-]

| conformer | shape | energy above the lowest (eV) |
| --- | --- | --- |
| 1 | C1-N2-C3-C4 63°; C4-C5-C6-O7 -100°; C5-C6-C8-C9 -100°; C20-C21-N22-O23 44°; C6 on C8 equatorial; O12 on C11 axial; S14 on C15 equatorial | 0.000 |
| 2 | C1-N2-C3-C4 160°; C4-C5-C6-O7 -24°; C5-C6-C8-C9 -5°; C20-C21-N22-O23 -120°; C6 on C8 equatorial; O12 on C11 axial; S14 on C15 equatorial | 0.029 |
| 3 | C1-N2-C3-C4 59°; C4-C5-C6-O7 -10°; C5-C6-C8-C9 -170°; C20-C21-N22-O23 36°; C6 on C8 equatorial; O12 on C11 axial; S14 on C15 equatorial | 0.042 |
| 4 | C1-N2-C3-C4 150°; C4-C5-C6-O7 -48°; C5-C6-C8-C9 162°; C20-C21-N22-O23 -5°; C6 on C8 equatorial; O12 on C11 axial; S14 on C15 equatorial | 0.044 |
| 5 | C1-N2-C3-C4 150°; C4-C5-C6-O7 -56°; C5-C6-C8-C9 -67°; C20-C21-N22-O23 -4°; C6 on C8 equatorial; O12 on C11 axial; S14 on C15 equatorial | 0.068 |

### CN[C@H]1C[C@H](C(=O)[C@H]2CC[C@H]3OCS[C@@H]3C2)CCCC[C@H]1[N+](=O)[O-]

| conformer | shape | energy above the lowest (eV) |
| --- | --- | --- |
| 1 | C1-N2-C3-C4 71°; C4-C5-C6-O7 -96°; C5-C6-C8-C9 37°; C20-C21-N22-O23 130°; C6 on C8 axial; O12 on C11 equatorial; S14 on C15 equatorial; hydrogen bond N2-H···O23 2.25 Å | 0.000 |
| 2 | C1-N2-C3-C4 166°; C4-C5-C6-O7 -73°; C5-C6-C8-C9 68°; C20-C21-N22-O23 66°; C6 on C8 axial; O12 on C11 equatorial; S14 on C15 equatorial | 0.027 |
| 3 | C1-N2-C3-C4 -71°; C4-C5-C6-O7 -77°; C5-C6-C8-C9 176°; C20-C21-N22-O23 -150°; C6 on C8 axial; O12 on C11 equatorial; S14 on C15 equatorial | 0.151 |
| 4 | C1-N2-C3-C4 85°; C4-C5-C6-O7 -8°; C5-C6-C8-C9 -172°; C20-C21-N22-O23 7°; C6 on C8 axial; O12 on C11 equatorial; S14 on C15 equatorial | 0.164 |

### CN[C@H]1C[C@H](C(=O)[C@@H]2CC[C@H]3OCS[C@H]3C2)CCCC[C@H]1[N+](=O)[O-]

| conformer | shape | energy above the lowest (eV) |
| --- | --- | --- |
| 1 | C1-N2-C3-C4 77°; C4-C5-C6-O7 -106°; C5-C6-C8-C9 -150°; C20-C21-N22-O23 31°; C6 on C8 equatorial; O12 on C11 equatorial; S14 on C15 axial; hydrogen bond N2-H···O23 2.25 Å | 0.000 |
| 2 | C1-N2-C3-C4 165°; C4-C5-C6-O7 -106°; C5-C6-C8-C9 -177°; C20-C21-N22-O23 -173°; C6 on C8 axial; O12 on C11 axial; S14 on C15 equatorial | 0.001 |
| 3 | C1-N2-C3-C4 138°; C4-C5-C6-O7 -96°; C5-C6-C8-C9 -154°; C20-C21-N22-O23 -155°; C6 on C8 equatorial; O12 on C11 equatorial; S14 on C15 axial | 0.043 |
| 4 | C1-N2-C3-C4 78°; C4-C5-C6-O7 -4°; C5-C6-C8-C9 -90°; C20-C21-N22-O23 35°; C6 on C8 equatorial; O12 on C11 equatorial; S14 on C15 axial; hydrogen bond N2-H···O23 2.21 Å | 0.097 |

### CN[C@H]1C[C@H](C(=O)[C@@H]2CC[C@@H]3OCS[C@H]3C2)CCCC[C@@H]1[N+](=O)[O-]

| conformer | shape | energy above the lowest (eV) |
| --- | --- | --- |
| 1 | C1-N2-C3-C4 73°; C4-C5-C6-O7 -84°; C5-C6-C8-C9 -163°; C20-C21-N22-O23 -70°; C6 on C8 axial; O12 on C11 equatorial; S14 on C15 equatorial | 0.000 |
| 2 | C1-N2-C3-C4 73°; C4-C5-C6-O7 -79°; C5-C6-C8-C9 -164°; C20-C21-N22-O23 -71°; C6 on C8 axial; O12 on C11 equatorial; S14 on C15 equatorial | 0.002 |
| 3 | C1-N2-C3-C4 -70°; C4-C5-C6-O7 -89°; C5-C6-C8-C9 -157°; C20-C21-N22-O23 108°; C6 on C8 axial; O12 on C11 equatorial; S14 on C15 equatorial | 0.008 |
| 4 | C1-N2-C3-C4 75°; C4-C5-C6-O7 -65°; C5-C6-C8-C9 -62°; C20-C21-N22-O23 -71°; C6 on C8 axial; O12 on C11 equatorial; S14 on C15 equatorial | 0.028 |
| 5 | C1-N2-C3-C4 77°; C4-C5-C6-O7 -101°; C5-C6-C8-C9 162°; C20-C21-N22-O23 -73°; C6 on C8 axial; O12 on C11 equatorial; S14 on C15 equatorial | 0.045 |

### CN[C@@H]1C[C@H](C(=O)NCOc2cc(F)on2)C1

| conformer | shape | energy above the lowest (eV) |
| --- | --- | --- |
| 1 | C1-N2-C3-C4 -67°; C4-C5-C6-O7 -45°; C5-C6-N8-C9 174°; C6-N8-C9-O10 -88°; N8-C9-O10-C11 -68° | 0.000 |
| 2 | C1-N2-C3-C4 179°; C4-C5-C6-O7 25°; C5-C6-N8-C9 172°; C6-N8-C9-O10 -83°; N8-C9-O10-C11 -67° | 0.055 |
| 3 | C1-N2-C3-C4 178°; C4-C5-C6-O7 117°; C5-C6-N8-C9 170°; C6-N8-C9-O10 -86°; N8-C9-O10-C11 -67° | 0.089 |
| 4 | C1-N2-C3-C4 -67°; C4-C5-C6-O7 -37°; C5-C6-N8-C9 170°; C6-N8-C9-O10 -85°; N8-C9-O10-C11 -179° | 0.120 |
| 5 | C1-N2-C3-C4 -65°; C4-C5-C6-O7 -99°; C5-C6-N8-C9 -17°; C6-N8-C9-O10 -77°; N8-C9-O10-C11 -70° | 0.120 |

### CN[C@@H]1C[C@@H](C(=O)NCOc2cc(F)on2)C1

| conformer | shape | energy above the lowest (eV) |
| --- | --- | --- |
| 1 | C1-N2-C3-C4 178°; C4-C5-C6-O7 25°; C5-C6-N8-C9 -171°; C6-N8-C9-O10 85°; N8-C9-O10-C11 178° | 0.000 |
| 2 | C1-N2-C3-C4 175°; C4-C5-C6-O7 10°; C5-C6-N8-C9 -168°; C6-N8-C9-O10 82°; N8-C9-O10-C11 -177° | 0.012 |
| 3 | C1-N2-C3-C4 -71°; C4-C5-C6-O7 -118°; C5-C6-N8-C9 -170°; C6-N8-C9-O10 85°; N8-C9-O10-C11 67° | 0.017 |
| 4 | C1-N2-C3-C4 178°; C4-C5-C6-O7 -1°; C5-C6-N8-C9 -16°; C6-N8-C9-O10 -80°; N8-C9-O10-C11 172° | 0.034 |
| 5 | C1-N2-C3-C4 -74°; C4-C5-C6-O7 9°; C5-C6-N8-C9 -172°; C6-N8-C9-O10 113°; N8-C9-O10-C11 -70° | 0.046 |